Conformers (computed, isolated molecules, atoms numbered as in the SMILES, hydrogens last, from a machine-learned potential, ±0.4 kJ/mol)

**COC(=O)C/N=C/CC#N**

| conformer | shape | ΔE (kJ/mol) |
| --- | --- | --- |
| 1 | C1-O2-C3-O4 -1°; O2-C3-C5-N6 151°; C3-C5-N6-C7 83°; N6-C7-C8-C9 -132° | 0.0 |
| 2 | C1-O2-C3-O4 -1°; O2-C3-C5-N6 -45°; C3-C5-N6-C7 114°; N6-C7-C8-C9 -133° | 3.5 |
| 3 | C1-O2-C3-O4 1°; O2-C3-C5-N6 46°; C3-C5-N6-C7 -113°; N6-C7-C8-C9 -128° | 3.7 |
| 4 | C1-O2-C3-O4 1°; O2-C3-C5-N6 -149°; C3-C5-N6-C7 -78°; N6-C7-C8-C9 5° | 5.0 |

**COC(=O)C/N=C\CC#N**

| conformer | shape | ΔE (kJ/mol) |
| --- | --- | --- |
| 1 | C1-O2-C3-O4 -1°; O2-C3-C5-N6 152°; C3-C5-N6-C7 74°; N6-C7-C8-C9 140° | 0.0 |
| 2 | C1-O2-C3-O4 -1°; O2-C3-C5-N6 -44°; C3-C5-N6-C7 83°; N6-C7-C8-C9 -115° | 6.0 |
| 3 | C1-O2-C3-O4 -1°; O2-C3-C5-N6 -48°; C3-C5-N6-C7 89°; N6-C7-C8-C9 144° | 8.2 |

**COC(=O)C/N=C/N**

| conformer | shape | ΔE (kJ/mol) |
| --- | --- | --- |
| 1 | C1-O2-C3-O4 -1°; O2-C3-C5-N6 148°; C3-C5-N6-C7 85°; N6-C7-N8-H15 156° | 0.0 |
| 2 | C1-O2-C3-O4 -1°; O2-C3-C5-N6 145°; C3-C5-N6-C7 88°; N6-C7-N8-H15 -12° | 1.3 |
| 3 | C1-O2-C3-O4 -1°; O2-C3-C5-N6 148°; C3-C5-N6-C7 95°; N6-C7-N8-H15 -12° | 1.4 |
| 4 | C1-O2-C3-O4 -1°; O2-C3-C5-N6 -49°; C3-C5-N6-C7 114°; N6-C7-N8-H15 16° | 2.5 |
| 5 | C1-O2-C3-O4 2°; O2-C3-C5-N6 52°; C3-C5-N6-C7 -110°; N6-C7-N8-H15 14° | 2.6 |